**Conformers (calculated, isolated molecules, atoms numbered as in the SMILES, hydrogens last, from a machine-learned potential, ±0.1 kcal/mol)**

CO[C@H](NC(=O)c1nnc(OC(F)(F)F)o1)N(C)C

conformer: shape | ΔE (kcal/mol)
1: C1-O2-C3-N4 -73°; O2-C3-N4-C5 136°; C3-N4-C5-O6 -2°; N4-C5-C7-N8 1°; N9-C10-O11-C12 1° | 0.00
2: C1-O2-C3-N4 -70°; O2-C3-N4-C5 110°; C3-N4-C5-O6 -4°; N4-C5-C7-N8 -1°; N9-C10-O11-C12 -2° | 0.07
3: C1-O2-C3-N4 -172°; O2-C3-N4-C5 137°; C3-N4-C5-O6 6°; N4-C5-C7-N8 3°; N9-C10-O11-C12 142° | 0.37
4: C1-O2-C3-N4 58°; O2-C3-N4-C5 91°; C3-N4-C5-O6 3°; N4-C5-C7-N8 -1°; N9-C10-O11-C12 -1° | 0.81
5: C1-O2-C3-N4 57°; O2-C3-N4-C5 89°; C3-N4-C5-O6 3°; N4-C5-C7-N8 -1°; N9-C10-O11-C12 -135° | 2.34

CO[C@](NC(C)=O)(c1cncc([N+](=O)[O-])n1)[C@@H]1CCOC[C@H]1Cl

1: C1-O2-C3-N4 -12°; O2-C3-N4-C5 -76°; C3-N4-C5-C6 -173°; O2-C3-C8-C9 0°; C11-C12-N13-O14 -175°; C3 on C17 equatorial; Cl23 on C22 equatorial | 0.00
2: C1-O2-C3-N4 50°; O2-C3-N4-C5 40°; C3-N4-C5-C6 -179°; O2-C3-C8-C9 -40°; C11-C12-N13-O14 -5°; hydrogen bond N4-H···N16 2.06 Å | 4.48
3: C1-O2-C3-N4 52°; O2-C3-N4-C5 47°; C3-N4-C5-C6 170°; O2-C3-C8-C9 100°; C11-C12-N13-O14 -4°; C3 on C17 equatorial; Cl23 on C22 equatorial | 5.62
4: C1-O2-C3-N4 72°; O2-C3-N4-C5 -163°; C3-N4-C5-C6 163°; O2-C3-C8-C9 -71°; C11-C12-N13-O14 172°; C3 on C17 equatorial; Cl23 on C22 equatorial | 5.82
5: C1-O2-C3-N4 -52°; O2-C3-N4-C5 -71°; C3-N4-C5-C6 -168°; O2-C3-C8-C9 -3°; C11-C12-N13-O14 178° | 6.16